**Bonds broken and formed (computed, isolated molecules, 298.15 K, bond dissociation enthalpies in kJ/mol, ±1.8 kJ/mol)**

Nc1cc(Cl)ccn1 + Cl (hydrogen chloride) → NCl + Clc1ccncc1
Broken: N-C in Nc1cc(Cl)ccn1 442.2, Cl-H in Cl (hydrogen chloride) 431.1
Formed: N-Cl in NCl 256.4, C-H in Clc1ccncc1 450.2
ΔH = 873.3 - 706.6 = 166.7 kJ/mol

Nc1ccn[nH]1 + S (hydrogen sulfide) → NS + c1cn[nH]c1
Broken: N-C in Nc1ccn[nH]1 454.4, S-H in S (hydrogen sulfide) 380.5
Formed: N-S in NS 278.6, C-H in c1cn[nH]c1 500.7
ΔH = 834.9 - 779.3 = 55.6 kJ/mol

CN(C)CN=C=N + [H][H] (hydrogen) → CNC (dimethylamine) + CN=C=N
Broken: N-C in CN(C)CN=C=N 316.2, H-H in [H][H] (hydrogen) 435.4
Formed: N-H in CNC (dimethylamine) 392.6, C-H in CN=C=N 390.3
ΔH = 751.6 - 782.9 = -31.3 kJ/mol